## Computed tautomeric equilibria (gas phase, 298.15 K, from a machine-learned potential, ±0.4 kcal/mol)

| tautomer A | tautomer B | ΔH (A to B) (kcal/mol) | ΔG (A to B) (kcal/mol) | B at equilibrium (%) |
| --- | --- | --- | --- | --- |
| FC(F)c1c[nH]nn1 | FC(F)c1cn[nH]n1 | -3.1 | -3.1 | >99 |
| FC(F)c1c[nH]nn1 | FC(F)c1cnn[nH]1 | 1.9 | 1.8 | 4 |
| O=C(C=CCBr)CF | OC(C=CCBr)=CF | 6.4 | 7.1 | <1 |
| CN(C)CC(=O)SCO | CN(C)C=C(O)SCO | 15.5 | 15.2 | <1 |
| O=C1C=CCC(Br)C1 | OC1=CC(Br)CC=C1 | 9.5 | 9.5 | <1 |
| O=C1C=CCC(Br)C1 | OC1=CC=CC(Br)C1 | 8.8 | 8.9 | <1 |
| O=C1C=CCC(Br)C1 | O=C1CC=CC(Br)C1 | 3.4 | 3.1 | <1 |
| O=C1C=CCC(Br)C1 | OC1=CC(Br)C=CC1 | 9.2 | 9.0 | <1 |
| O=CC1CNC1 | OC=C1CNC1 | 10.8 | 10.7 | <1 |
| O=C(CCF)ON=CO | O=CNOC(O)=CCF | 20.0 | 20.3 | <1 |
| O=C(CCF)ON=CO | O=CNOC(=O)CCF | -2.5 | -2.5 | 99 |
| O=C(CCF)ON=CO | OC=NOC(O)=CCF | 20.8 | 20.5 | <1 |
| C#Cc1cnc(N)cn1 | C#Cc1c[nH]c(=N)cn1 | 14.2 | 14.2 | <1 |
| O=CC(=O)CC(=O)O | O=CC(=O)C=C(O)O | 3.7 | 5.0 | <1 |
| O=CC(=O)CC(=O)O | O=CC(O)=CC(=O)O | -3.8 | -2.6 | 99 |